**Conformers, computed (isolated molecules, atoms numbered as in the SMILES, hydrogens last, machine-learned potential, ±0.004 eV)**

c1cc2c(cn1)C[C@H]1CCCCC[C@H]1CC2

| conformer | shape | relative energy (eV) |
| --- | --- | --- |
| 1 | differs in other angles | 0.000 |
| 2 | differs in other angles | 0.069 |
| 3 | differs in other angles | 0.080 |
| 4 | differs in other angles | 0.114 |
| 5 | differs in other angles | 0.123 |

c1cc2c(cn1)C[C@H]1CCCCC[C@@H]1CC2

| conformer | shape | relative energy (eV) |
| --- | --- | --- |
| 1 | differs in other angles | 0.000 |
| 2 | differs in other angles | 0.005 |
| 3 | differs in other angles | 0.026 |
| 4 | differs in other angles | 0.080 |
| 5 | differs in other angles | 0.118 |

NCC(=O)CCC(=O)C1CCC1

| conformer | shape | relative energy (eV) |
| --- | --- | --- |
| 1 | H13-N1-C2-C3 51°; N1-C2-C3-O4 -1°; C2-C3-C5-C6 -142°; C3-C5-C6-C7 64°; C5-C6-C7-O8 -4° | 0.000 |
| 2 | H13-N1-C2-C3 -144°; N1-C2-C3-O4 15°; C2-C3-C5-C6 -153°; C3-C5-C6-C7 62°; C5-C6-C7-O8 14° | 0.005 |
| 3 | H13-N1-C2-C3 140°; N1-C2-C3-O4 -12°; C2-C3-C5-C6 144°; C3-C5-C6-C7 -64°; C5-C6-C7-O8 -1° | 0.040 |
| 4 | H13-N1-C2-C3 -56°; N1-C2-C3-O4 1°; C2-C3-C5-C6 -175°; C3-C5-C6-C7 -180°; C5-C6-C7-O8 1° | 0.072 |

C1CN[C@]23SCC[C@H]2C[C@H]3OC1

| conformer | shape | relative energy (eV) |
| --- | --- | --- |
| 1 | differs in other angles | 0.000 |
| 2 | differs in other angles | 0.106 |

C1CN[C@]23SCC[C@H]2C[C@@H]3OC1

| conformer | shape | relative energy (eV) |
| --- | --- | --- |
| 1 | differs in other angles | 0.000 |
| 2 | differs in other angles | 0.116 |
| 3 | differs in other angles | 0.124 |
| 4 | differs in other angles | 0.128 |

C[C@H]1CN(C)c2c1cc(N)c(Oc1csnn1)c2Cl

| conformer | shape | relative energy (eV) |
| --- | --- | --- |
| 1 | C8-C9-N10-H30 -158°; C9-C11-O12-C13 94°; C11-O12-C13-C14 3° | 0.000 |
| 2 | C8-C9-N10-H30 30°; C9-C11-O12-C13 -93°; C11-O12-C13-C14 -4° | 0.006 |
| 3 | C8-C9-N10-H30 -37°; C9-C11-O12-C13 -96°; C11-O12-C13-C14 -7° | 0.038 |
| 4 | C8-C9-N10-H30 -37°; C9-C11-O12-C13 -99°; C11-O12-C13-C14 -5° | 0.040 |
| 5 | C8-C9-N10-H30 30°; C9-C11-O12-C13 -108°; C11-O12-C13-C14 -170° | 0.047 |